Calculated conformers of C=C/C=C/C=C\C=C/[N+](=O)[O-] (gas phase, atoms numbered as in the SMILES, hydrogens last, machine-learned potential, ±0.1 kcal/mol)

conformer	shape	ΔE (kcal/mol)
1	C1-C2-C3-C4 179°; C3-C4-C5-C6 179°; C5-C6-C7-C8 -180°; C7-C8-N9-O10 179°	0.00
2	C1-C2-C3-C4 -179°; C3-C4-C5-C6 38°; C5-C6-C7-C8 -168°; C7-C8-N9-O10 -174°	2.83
3	C1-C2-C3-C4 -27°; C3-C4-C5-C6 -180°; C5-C6-C7-C8 180°; C7-C8-N9-O10 2°	3.07
4	C1-C2-C3-C4 180°; C3-C4-C5-C6 -177°; C5-C6-C7-C8 47°; C7-C8-N9-O10 -146°	4.95